# Computed effects of one substituent (isolated molecules, 298.15 K, ±3 kJ/mol)

## Bond dissociation enthalpy

substituent: molecule; product; bond dissociation enthalpy (kJ/mol)
dihydroxyboryl: N=C(CB(O)O)OCc1ccc([N+](=O)[O-])cc1; N=[C]CB(O)O + [O]Cc1ccc([N+](=O)[O-])cc1; 404
isopropyl: CC(C)CC(=N)OCc1ccc([N+](=O)[O-])cc1; CC(C)C[C]=N + [O]Cc1ccc([N+](=O)[O-])cc1; 410
acetyl: CC(=O)CC(=N)OCc1ccc([N+](=O)[O-])cc1; CC(=O)C[C]=N + [O]Cc1ccc([N+](=O)[O-])cc1; 410
cyclobutyl: N=C(CC1CCC1)OCc1ccc([N+](=O)[O-])cc1; N=[C]CC1CCC1 + [O]Cc1ccc([N+](=O)[O-])cc1; 410
H: CC(=N)OCc1ccc([N+](=O)[O-])cc1; C[C]=N + [O]Cc1ccc([N+](=O)[O-])cc1; 411
acetoxy: CC(=O)OCC(=N)OCc1ccc([N+](=O)[O-])cc1; CC(=O)OC[C]=N + [O]Cc1ccc([N+](=O)[O-])cc1; 414
methoxy: COCC(=N)OCc1ccc([N+](=O)[O-])cc1; COC[C]=N + [O]Cc1ccc([N+](=O)[O-])cc1; 418
ethynyl: C#CCC(=N)OCc1ccc([N+](=O)[O-])cc1; C#CC[C]=N + [O]Cc1ccc([N+](=O)[O-])cc1; 422

substituent: molecule; product; bond dissociation enthalpy (kJ/mol)
carbamoyl: COC1CCN(C(N)=O)CC1; COC1C[CH]N(C(N)=O)CC1 + [H]; 382
cyclopropyl: COC1CCN(C2CC2)CC1; COC1C[CH]N(C2CC2)CC1 + [H]; 387
carboxy: COC1CCN(C(=O)O)CC1; COC1C[CH]N(C(=O)O)CC1 + [H]; 393
acetamido: COC1CCN(NC(C)=O)CC1; COC1C[CH]N(NC(C)=O)CC1 + [H]; 394
methoxy: COC1CCN(OC)CC1; COC1C[CH]N(OC)CC1 + [H]; 397
methylsulfonyl: COC1CCN(S(C)(=O)=O)CC1; COC1C[CH]N(S(C)(=O)=O)CC1 + [H]; 397
hydroxy: COC1CCN(O)CC1; COC1C[CH]N(O)CC1 + [H]; 397
trifluoromethyl: COC1CCN(C(F)(F)F)CC1; COC1C[CH]N(C(F)(F)F)CC1 + [H]; 399

## Loss of water

substituent: molecule; product; reaction enthalpy (kJ/mol)
propynyl: CC#CC(O)CC(C)=O; CC#CC=CC(C)=O + O; 25
4-methylphenyl: CC(=O)CC(O)c1ccc(C)cc1; CC(=O)C=Cc1ccc(C)cc1 + O; 32
H: CC(=O)CCO; C=CC(C)=O + O; 43
2-oxopropyl: CC(=O)CC(O)CC(C)=O; CC(=O)C=CCC(C)=O + O; 52
trifluoromethyl: CC(=O)CC(O)C(F)(F)F; CC(=O)C=CC(F)(F)F + O; 56
phenoxy: CC(=O)CC(O)Oc1ccccc1; CC(=O)C=COc1ccccc1 + O; 65
bromo: CC(=O)CC(O)Br; CC(=O)C=CBr + O; 67
methylsulfonyl: CC(=O)CC(O)S(C)(=O)=O; CC(=O)C=CS(C)(=O)=O + O; 69